## Bond dissociation enthalpies (calculated, isolated molecules, 298.15 K, from a machine-learned potential, ±0.5 kcal/mol)

### CS(=O)(=O)c1cc(C(N)=O)no1

| bond | radicals formed | bond dissociation enthalpy (kcal/mol) |
| --- | --- | --- |
| C-S | [CH3] + NC(=O)c1cc([S](=O)=O)on1 | 74.5 |
| C-S | C[S](=O)=O + NC(=O)c1c[c]on1 | 81.9 |
| C-N | CS(=O)(=O)c1cc([C]=O)no1 + [NH2] | 104.4 |
| C-H | [CH2]S(=O)(=O)c1cc(C(N)=O)no1 + [H] | 104.7 |
| C-C | CS(=O)(=O)c1c[c]no1 + N[C]=O | 106.0 |
| N-H | CS(=O)(=O)c1cc(C([NH])=O)no1 + [H] | 116.6 |
| C-H | CS(=O)(=O)c1[c]c(C(N)=O)no1 + [H] | 124.8 |

### CS(=O)(=O)c1cc(C(N)=O)on1

| bond | radicals formed | bond dissociation enthalpy (kcal/mol) |
| --- | --- | --- |
| C-S | [CH3] + NC(=O)c1cc([S](=O)=O)no1 | 74.8 |
| C-S | C[S](=O)=O + NC(=O)c1c[c]no1 | 80.9 |
| C-N | CS(=O)(=O)c1cc([C]=O)on1 + [NH2] | 103.5 |
| C-H | [CH2]S(=O)(=O)c1cc(C(N)=O)on1 + [H] | 105.3 |
| C-C | CS(=O)(=O)c1c[c]on1 + N[C]=O | 107.0 |
| N-H | CS(=O)(=O)c1cc(C([NH])=O)on1 + [H] | 115.2 |
| C-H | CS(=O)(=O)c1[c]c(C(N)=O)on1 + [H] | 124.8 |

### CS(=O)(=O)c1cc(C2CC2)no1

| bond | radicals formed | bond dissociation enthalpy (kcal/mol) |
| --- | --- | --- |
| C-S | [CH3] + O=[S](=O)c1cc(C2CC2)no1 | 74.2 |
| C-S | C[S](=O)=O + [c]1cc(C2CC2)no1 | 82.3 |
| C-H | CS(=O)(=O)c1cc([C]2CC2)no1 + [H] | 102.3 |
| C-H | [CH2]S(=O)(=O)c1cc(C2CC2)no1 + [H] | 104.7 |
| C-H | CS(=O)(=O)c1cc(C2[CH]C2)no1 + [H] | 109.6 |
| C-C | CS(=O)(=O)c1c[c]no1 + [CH]1CC1 | 120.2 |
| C-H | CS(=O)(=O)c1[c]c(C2CC2)no1 + [H] | 122.4 |

### CS(=O)(=O)c1cc(C=O)on1

| bond | radicals formed | bond dissociation enthalpy (kcal/mol) |
| --- | --- | --- |
| C-S | [CH3] + O=Cc1cc([S](=O)=O)no1 | 76.2 |
| C-S | C[S](=O)=O + O=Cc1c[c]no1 | 81.0 |
| C-H | CS(=O)(=O)c1cc([C]=O)on1 + [H] | 92.6 |
| C-C | CS(=O)(=O)c1c[c]on1 + [CH]=O | 101.7 |
| C-H | [CH2]S(=O)(=O)c1cc(C=O)on1 + [H] | 105.3 |
| C-H | CS(=O)(=O)c1[c]c(C=O)on1 + [H] | 124.6 |

### CS(=O)(=O)c1cc(CF)no1

| bond | radicals formed | bond dissociation enthalpy (kcal/mol) |
| --- | --- | --- |
| C-S | [CH3] + O=[S](=O)c1cc(CF)no1 | 74.6 |
| C-S | C[S](=O)=O + FCc1c[c]on1 | 82.0 |
| C-H | CS(=O)(=O)c1cc([CH]F)no1 + [H] | 91.2 |
| C-F | [CH2]c1cc(S(C)(=O)=O)on1 + [F] | 100.6 |
| C-H | [CH2]S(=O)(=O)c1cc(CF)no1 + [H] | 104.8 |
| C-C | CS(=O)(=O)c1c[c]no1 + [CH2]F | 108.6 |
| C-H | CS(=O)(=O)c1[c]c(CF)no1 + [H] | 123.6 |

### CS(=O)(=O)c1cc(CF)on1

| bond | radicals formed | bond dissociation enthalpy (kcal/mol) |
| --- | --- | --- |
| C-S | [CH3] + O=[S](=O)c1cc(CF)on1 | 74.9 |
| C-S | C[S](=O)=O + FCc1c[c]no1 | 81.2 |
| C-H | CS(=O)(=O)c1cc([CH]F)on1 + [H] | 88.7 |
| C-F | [CH2]c1cc(S(C)(=O)=O)no1 + [F] | 96.2 |
| C-H | [CH2]S(=O)(=O)c1cc(CF)on1 + [H] | 105.3 |
| C-C | CS(=O)(=O)c1c[c]on1 + [CH2]F | 110.2 |
| C-H | CS(=O)(=O)c1[c]c(CF)on1 + [H] | 123.6 |

### CS(=O)(=O)c1cc(CN)no1

| bond | radicals formed | bond dissociation enthalpy (kcal/mol) |
| --- | --- | --- |
| C-S | [CH3] + NCc1cc([S](=O)=O)on1 | 74.1 |
| C-N | [CH2]c1cc(S(C)(=O)=O)on1 + [NH2] | 76.8 |
| C-S | C[S](=O)=O + NCc1c[c]on1 | 82.1 |
| C-H | CS(=O)(=O)c1cc([CH]N)no1 + [H] | 82.8 |
| N-H | CS(=O)(=O)c1cc(C[NH])no1 + [H] | 101.0 |
| C-C | CS(=O)(=O)c1c[c]no1 + [CH2]N | 102.6 |
| C-H | [CH2]S(=O)(=O)c1cc(CN)no1 + [H] | 104.7 |
| C-H | CS(=O)(=O)c1[c]c(CN)no1 + [H] | 123.5 |

### CS(=O)(=O)c1cc(Cc2ccccc2)no1

| bond | radicals formed | bond dissociation enthalpy (kcal/mol) |
| --- | --- | --- |
| C-S | [CH3] + O=[S](=O)c1cc(Cc2ccccc2)no1 | 74.2 |
| C-S | C[S](=O)=O + [c]1cc(Cc2ccccc2)no1 | 82.2 |
| C-H | CS(=O)(=O)c1cc([CH]c2ccccc2)no1 + [H] | 84.7 |
| C-C | [CH2]c1cc(S(C)(=O)=O)on1 + [c]1ccccc1 | 94.5 |
| C-C | CS(=O)(=O)c1c[c]no1 + [CH2]c1ccccc1 | 98.4 |
| C-H | [CH2]S(=O)(=O)c1cc(Cc2ccccc2)no1 + [H] | 104.7 |
| C-H | CS(=O)(=O)c1cc(Cc2c[c]ccc2)no1 + [H] | 112.8 |
| C-H | CS(=O)(=O)c1cc(Cc2cc[c]cc2)no1 + [H] | 113.1 |
| C-H | CS(=O)(=O)c1cc(Cc2[c]cccc2)no1 + [H] | 113.2 |
| C-H | CS(=O)(=O)c1[c]c(Cc2ccccc2)no1 + [H] | 123.0 |